Ladder of single atoms of Mg and O, Mg9O8, computed:

Start (Å):
Mg 0.01 -0.08 0.01
Mg 0.05 1.90 0.02
Mg -0.05 3.67 0.08
Mg 0.06 5.60 -0.01
Mg 0.05 7.51 -0.03
Mg -0.01 9.10 -0.07
Mg -0.00 10.96 0.02
O 3.90 0.12 0.01
O 3.85 1.77 -0.01
O 3.87 3.69 -0.06
O 3.98 5.47 0.06
O 3.81 7.36 -0.15
O 3.89 9.17 -0.03
O 3.87 11.09 -0.05
Mg 1.87 2.13 -0.06
O 1.94 5.79 -0.02
Mg 1.96 9.37 0.05

Relaxed: Mg9O6 and O2
Energy released: 1169 kcal/mol, ±2%